**Calculated bonds broken and formed (gas phase, 298.15 K, bond dissociation enthalpies in kJ/mol, ±3 kJ/mol)**

COC(=O)NC(=O)C1CCCCC1OC(F)(F)F + hydrogen, [H][H] → O=C(O)NC(=O)C1CCCCC1OC(F)(F)F + methane, C
Broken: O-C in COC(=O)NC(=O)C1CCCCC1OC(F)(F)F 374.8, H-H in hydrogen, [H][H] 435.4
Formed: O-H in O=C(O)NC(=O)C1CCCCC1OC(F)(F)F 477.1, C-H in methane, C 438.0
ΔH = 810.2 - 915.1 = -104.9 kJ/mol

COC(=O)NS(=O)(=O)C1CCOCN1 + hydrogen sulfide, S → methanethiol, CS + O=C(O)NS(=O)(=O)C1CCOCN1
Broken: C-O in COC(=O)NS(=O)(=O)C1CCOCN1 371.8, S-H in hydrogen sulfide, S 380.5
Formed: C-S in methanethiol, CS 311.1, O-H in O=C(O)NS(=O)(=O)C1CCOCN1 462.5
ΔH = 752.3 - 773.6 = -21.3 kJ/mol

COC(=O)OB(O)c1ncc(O)nn1 + hydrogen sulfide, S → methanethiol, CS + O=C(O)OB(O)c1ncc(O)nn1
Broken: C-O in COC(=O)OB(O)c1ncc(O)nn1 367.6, S-H in hydrogen sulfide, S 380.5
Formed: C-S in methanethiol, CS 311.1, O-H in O=C(O)OB(O)c1ncc(O)nn1 453.8
ΔH = 748.1 - 764.9 = -16.8 kJ/mol